# Heats of reaction, computed (isolated molecules, 298.15 K, ±2 kJ/mol)

reaction	type	reaction enthalpy (kJ/mol)
ClC(Cl)C(Br)CBr → C=CC(Cl)Cl + bromine (BrBr)	reverse of the addition of bromine to the C=C bond	114.0